Calculated geometry (gas phase, Å, at the energy minimum):

8
C2H2F2O2
H 1.062 -1.284 -0.663
C 0.625 -0.338 -0.380
O 1.254 0.694 -0.772
F -1.310 -1.393 0.269
O 0.754 1.891 -0.429
F -0.436 0.044 1.666
H -1.283 0.590 -0.052
C -0.665 -0.205 0.359

Structure: [O-]/[O+]=C\C(F)F